Bonds broken and formed (computed, gas phase, 298.15 K, bond dissociation enthalpies in kcal/mol, ±0.6 kcal/mol):

COC(=O)CNC(=O)CC(=O)OC + methane, C -> COC(=O)CNC(=O)CC(C)=O + methanol, CO; broken C-O in COC(=O)CNC(=O)CC(=O)OC 101.3, C-H in methane, C 104.7; formed C-C in COC(=O)CNC(=O)CC(C)=O 86.0, O-H in methanol, CO 104.7; ΔH 206.0 - 190.7 = 15.3 kcal/mol